Computed bond dissociation enthalpy by substituent (isolated molecules, 298.15 K, machine-learned potential, ±1.8 kJ/mol):

substituent,molecule,product,bond dissociation enthalpy (kJ/mol)
dimethylamino,CN(C)CC(=O)OCF,CN(C)C[C]=O + [O]CF,387.0
chloro,O=C(CCl)OCF,O=[C]CCl + [O]CF,387.2
methoxy,COCC(=O)OCF,COC[C]=O + [O]CF,391.7
amino,NCC(=O)OCF,NC[C]=O + [O]CF,393.8
ethynyl,C#CCC(=O)OCF,C#CC[C]=O + [O]CF,394.3
phenyl,O=C(Cc1ccccc1)OCF,O=[C]Cc1ccccc1 + [O]CF,395.1
cyano,N#CCC(=O)OCF,N#CC[C]=O + [O]CF,395.6
acetamido,CC(=O)NCC(=O)OCF,CC(=O)NC[C]=O + [O]CF,400.3